Calculated tautomeric equilibria (gas phase, 298.15 K, machine-learned potential, ±1.5 kJ/mol)

| tautomer A | tautomer B | ΔH (A to B) (kJ/mol) | ΔG (A to B) (kJ/mol) | B at equilibrium (%) |
| --- | --- | --- | --- | --- |
| CS(=O)c1cc([Si](C)(C)C)n[nH]1 | CS(=O)c1cc([Si](C)(C)C)[nH]n1 | -7 | -7 | 93 |
| CS(=O)c1cc[nH]n1 | CS(=O)c1ccn[nH]1 | 0 | 0 | 50 |
| CS(=O)c1ccn[nH]1 | CS(=O)c1cc[nH]n1 | 0 | 0 | 50 |
| CSc1cc(Br)n[nH]1 | CSc1cc(Br)[nH]n1 | -2 | -2 | 69 |